Bond dissociation enthalpies, calculated (gas phase, 298.15 K, ±0.5 kcal/mol):

CC(C)(C)C1CCC(=O)C(c2ccccc2)C1:

bond,radicals formed,bond dissociation enthalpy (kcal/mol)
C-H,CC(C)(C)C1CCC(=O)[C](c2ccccc2)C1 + [H],83.3
C-C,C[C](C)C + O=C1CC[CH]CC1c1ccccc1,83.6
C-C,[CH3] + C[C](C)C1CCC(=O)C(c2ccccc2)C1,85.6
C-H,CC(C)(C)C1C[CH]C(=O)C(c2ccccc2)C1 + [H],90.9
C-C,CC(C)(C)C1C[CH]C(=O)CC1 + [c]1ccccc1,92.5
C-H,CC(C)(C)[C]1CCC(=O)C(c2ccccc2)C1 + [H],97.1
C-H,CC(C)(C)C1[CH]C(c2ccccc2)C(=O)CC1 + [H],97.6
C-H,CC(C)(C)C1[CH]CC(=O)C(c2ccccc2)C1 + [H],98.0
C-H,[CH2]C(C)(C)C1CCC(=O)C(c2ccccc2)C1 + [H],101.7
C-H,CC(C)(C)C1CCC(=O)C(c2[c]cccc2)C1 + [H],111.6
C-H,CC(C)(C)C1CCC(=O)C(c2c[c]ccc2)C1 + [H],112.6
C-H,CC(C)(C)C1CCC(=O)C(c2cc[c]cc2)C1 + [H],112.8

CN(C)CCC(C)(C)C:

bond,radicals formed,bond dissociation enthalpy (kcal/mol)
C-N,[CH3] + C[N]CCC(C)(C)C,77.8
C-N,C[N]C + [CH2]CC(C)(C)C,77.9
C-C,[CH2]N(C)C + [CH2]C(C)(C)C,80.0
C-C,[CH2]CN(C)C + C[C](C)C,84.9
C-C,C[C](C)CCN(C)C + [CH3],85.8
C-H,CN(C)[CH]CC(C)(C)C + [H],91.0
C-H,[CH2]N(C)CCC(C)(C)C + [H],92.0
C-H,CN(C)C[CH]C(C)(C)C + [H],98.3
C-H,[CH2]C(C)(C)CCN(C)C + [H],101.7

CS(=O)(=O)c1cccc(CCS)c1:

bond,radicals formed,bond dissociation enthalpy (kcal/mol)
C-S,[CH3] + O=[S](=O)c1cccc(CCS)c1,71.8
C-C,[CH2]c1cccc(S(C)(=O)=O)c1 + [CH2]S,72.3
C-S,[CH2]Cc1cccc(S(C)(=O)=O)c1 + [SH],75.7
C-S,C[S](=O)=O + SCCc1c[c]ccc1,83.1
S-H,CS(=O)(=O)c1cccc(CC[S])c1 + [H],87.5
C-H,CS(=O)(=O)c1cccc([CH]CS)c1 + [H],88.2
C-H,CS(=O)(=O)c1cccc(C[CH]S)c1 + [H],94.1
C-C,CS(=O)(=O)c1c[c]ccc1 + [CH2]CS,103.3
C-H,[CH2]S(=O)(=O)c1cccc(CCS)c1 + [H],104.3
C-H,CS(=O)(=O)c1cc[c]c(CCS)c1 + [H],112.9
C-H,CS(=O)(=O)c1c[c]cc(CCS)c1 + [H],113.1
C-H,CS(=O)(=O)c1[c]c(CCS)ccc1 + [H],114.1
C-H,CS(=O)(=O)c1[c]ccc(CCS)c1 + [H],114.7

CC(=O)CC(C)CC=O:

bond,radicals formed,bond dissociation enthalpy (kcal/mol)
C-C,C[CH]CC(C)=O + [CH2]C=O,81.6
C-C,[CH2]C(C)=O + C[CH]CC=O,82.8
C-C,[CH2]C(C)CC(C)=O + [CH]=O,83.9
C-C,C[C]=O + [CH2]C(C)CC=O,84.0
C-C,[CH3] + CC(C[C]=O)CC=O,84.9
C-C,CC(=O)C[CH]CC=O + [CH3],88.2
C-H,CC(=O)CC(C)C[C]=O + [H],88.8
C-H,CC(=O)CC(C)[CH]C=O + [H],90.4
C-H,CC(=O)[CH]C(C)CC=O + [H],91.7
C-H,[CH2]C(=O)CC(C)CC=O + [H],96.3
C-H,C[C](CC=O)CC(C)=O + [H],96.4
C-H,[CH2]C(CC=O)CC(C)=O + [H],102.2

CC1CC(N)CCC1N:

bond,radicals formed,bond dissociation enthalpy (kcal/mol)
C-N,CC1[CH]CCC(N)C1 + [NH2],86.6
C-N,CC1C[CH]CCC1N + [NH2],87.1
C-C,[CH3] + NC1[CH]CC(N)CC1,89.4
C-H,CC1CC(N)CC[C]1N + [H],91.7
C-H,CC1C[C](N)CCC1N + [H],92.5
C-H,C[C]1CC(N)CCC1N + [H],98.6
C-H,CC1CC(N)C[CH]C1N + [H],99.8
C-H,CC1[CH]C(N)CCC1N + [H],100.1
N-H,CC1CC(N)CCC1[NH] + [H],100.1
C-H,CC1CC(N)[CH]CC1N + [H],100.2
N-H,CC1CC([NH])CCC1N + [H],100.6
C-H,[CH2]C1CC(N)CCC1N + [H],102.1

COc1ccc(COC(=S)C[Si](C)(C)C)cc1:

bond,radicals formed,bond dissociation enthalpy (kcal/mol)
C-O,[CH2]c1ccc(OC)cc1 + C[Si](C)(C)CC([O])=S,52.4
C-O,[CH3] + C[Si](C)(C)CC(=S)OCc1ccc([O])cc1,65.5
C-Si,[CH2]C(=S)OCc1ccc(OC)cc1 + C[Si](C)C,85.3
C-H,COc1ccc([CH]OC(=S)C[Si](C)(C)C)cc1 + [H],87.0
C-H,COc1ccc(COC(=S)[CH][Si](C)(C)C)cc1 + [H],91.3
C-C,COc1ccc(CO[C]=S)cc1 + [CH2][Si](C)(C)C,91.5
C-Si,COc1ccc(COC(=S)C[Si](C)C)cc1 + [CH3],92.5
C-O,COc1ccc(C[O])cc1 + C[Si](C)(C)C[C]=S,95.5
C-H,[CH2]Oc1ccc(COC(=S)C[Si](C)(C)C)cc1 + [H],97.8
C-H,[CH2][Si](C)(C)CC(=S)OCc1ccc(OC)cc1 + [H],101.6
C-O,C[O] + C[Si](C)(C)CC(=S)OCc1cc[c]cc1,102.3
C-C,COc1cc[c]cc1 + [CH2]OC(=S)C[Si](C)(C)C,103.9
C-H,COc1c[c]c(COC(=S)C[Si](C)(C)C)cc1 + [H],112.6
C-H,COc1[c]cc(COC(=S)C[Si](C)(C)C)cc1 + [H],113.2

N#Cc1nc(N)cc(O)n1:

bond,radicals formed,bond dissociation enthalpy (kcal/mol)
N-H,N#Cc1nc([NH])cc(O)n1 + [H],102.6
O-H,N#Cc1nc(N)cc([O])n1 + [H],104.8
C-N,N#Cc1n[c]cc(O)n1 + [NH2],110.8
C-H,N#Cc1nc(N)[c]c(O)n1 + [H],116.8
C-O,N#Cc1n[c]cc(N)n1 + [OH],117.7
C-C,[C]#N + Nc1cc(O)n[c]n1,125.4

N#CCC(=O)C=CCc1ccccc1:

bond,radicals formed,bond dissociation enthalpy (kcal/mol)
C-C,[CH2]C#N + O=[C]C=CCc1ccccc1,74.5
C-H,N#CCC(=O)C=C[CH]c1ccccc1 + [H],78.4
C-C,[CH2]C=CC(=O)CC#N + [c]1ccccc1,85.3
C-H,N#C[CH]C(=O)C=CCc1ccccc1 + [H],88.9
C-C,[CH]=CC(=O)CC#N + [CH2]c1ccccc1,90.5
C-C,N#CC[C]=O + [CH]=CCc1ccccc1,100.1
C-H,N#CCC(=O)[C]=CCc1ccccc1 + [H],106.9
C-H,N#CCC(=O)C=[C]Cc1ccccc1 + [H],107.3
C-C,[C]#N + [CH2]C(=O)C=CCc1ccccc1,112.4
C-H,N#CCC(=O)C=CCc1[c]cccc1 + [H],113.0
C-H,N#CCC(=O)C=CCc1c[c]ccc1 + [H],113.0
C-H,N#CCC(=O)C=CCc1cc[c]cc1 + [H],113.0